A relaxed molecule: calculated positions (Å); atoms in the order of the SMILES, hydrogens last

**FC(F)(F)Oc1cccc(CCl)c1**

| atom | x (Å) | y (Å) | z (Å) |
| --- | --- | --- | --- |
| F1 | -1.584 | -2.562 | -3.026 |
| C2 | -1.429 | -1.619 | -2.118 |
| F3 | -2.350 | -1.792 | -1.170 |
| F4 | -1.669 | -0.439 | -2.693 |
| O5 | -0.174 | -1.719 | -1.645 |
| C6 | 0.286 | -0.846 | -0.666 |
| C7 | 1.600 | -1.077 | -0.281 |
| C8 | 2.174 | -0.266 | 0.685 |
| C9 | 1.442 | 0.766 | 1.260 |
| C10 | 0.128 | 0.987 | 0.866 |
| C11 | -0.673 | 2.087 | 1.483 |
| Cl12 | -1.591 | 1.499 | 2.910 |
| C13 | -0.461 | 0.175 | -0.105 |
| H14 | 2.148 | -1.883 | -0.746 |
| H15 | 3.196 | -0.441 | 0.988 |
| H16 | 1.888 | 1.397 | 2.017 |
| H17 | -1.410 | 2.485 | 0.793 |
| H18 | -0.038 | 2.891 | 1.841 |
| H19 | -1.485 | 0.356 | -0.395 |

Bonds of each atom but hydrogen, with their lengths:
F1: C2 1.318
C2: F1 1.318, F3 1.333, F4 1.334, O5 1.345
F3: C2 1.333
F4: C2 1.334
O5: C2 1.345, C6 1.390
C6: O5 1.390, C7 1.389, C13 1.384
C7: C6 1.389, C8 1.386, H14 1.080
C8: C7 1.386, C9 1.390, H15 1.080
C9: C8 1.390, C10 1.389, H16 1.082
C10: C9 1.389, C11 1.494, C13 1.396
C11: C10 1.494, Cl12 1.796, H17 1.085, H18 1.085
Cl12: C11 1.796
C13: C6 1.384, C10 1.396, H19 1.080

Aromatic bonds: C6:C7, C6:C13, C7:C8, C8:C9, C9:C10, C10:C13